Heats of reaction, computed (gas phase, 298.15 K, machine-learned potential, ±0.6 kcal/mol)

| reaction | type | heat of reaction (kcal/mol) | ΔG (kcal/mol) | log10 K |
| --- | --- | --- | --- | --- |
| OCCC1CSCO1 + methane, C → CC1CSCO1 + ethanol, CCO | exchange of groups with methane | 3.8 | 1.4 | -1.0 |
| OCCC1CSCO1 → C=CC1CSCO1 + water, O | loss of water | 11.1 | -0.5 | 0.3 |
| OCCC1CSCO1 + chlorine, ClCl → OCCC1CSC(Cl)O1 + hydrogen chloride, Cl | chlorination of a saturated carbon | -31.6 | -31.2 | 22.9 |
| OCCC1CSCO1 + methane, C → CCC1CSCO1 + methanol, CO | exchange of groups with methane | 6.8 | 4.4 | -3.2 |
| CSC1CN1C(F)F + chlorine, ClCl → FC(F)N1CC1SCCl + hydrogen chloride, Cl | chlorination of a saturated carbon | -27.0 | -26.1 | 19.1 |
| CSC1CN1C(F)F + chlorine, ClCl → CSC1C(Cl)N1C(F)F + hydrogen chloride, Cl | chlorination of a saturated carbon | -26.5 | -26.1 | 19.1 |
| CSC1CN1C(F)F + hydrogen peroxide, OO → CS(=O)C1CN1C(F)F + water, O | oxidation of the sulfur atom with hydrogen peroxide | -51.0 | -49.2 | 36.1 |
| CC(=N)C(F)(F)F + hydrogen, [H][H] → CC(N)C(F)(F)F | hydrogenation of the C=N bond | -27.0 | -17.9 | 13.1 |
| CC(=N)C(F)(F)F + methane, C → ethane, CC + N=CC(F)(F)F | exchange of groups with methane | 9.5 | 8.8 | -6.4 |
| CC(=N)C(F)(F)F + chlorine, ClCl → N=C(CCl)C(F)(F)F + hydrogen chloride, Cl | chlorination of a saturated carbon | -23.9 | -23.4 | 17.1 |
| CC(=N)C(F)(F)F + methane, C → CC(F)(F)F + CC=N | exchange of groups with methane | 0.1 | -1.1 | 0.8 |
| CC(=NO)C1CO1 + methane, C → ethane, CC + ON=CC1CO1 | exchange of groups with methane | 7.2 | 6.3 | -4.6 |
| CC(=NO)C1CO1 + water, O → CC(=NO)C(O)CO | opening of the epoxide with water | -24.0 | -13.5 | 9.9 |
| CC(=NO)C1CO1 + chlorine, ClCl → ON=C(CCl)C1CO1 + hydrogen chloride, Cl | chlorination of a saturated carbon | -26.2 | -25.4 | 18.6 |
| CC(=NO)C1CO1 + chlorine, ClCl → CC(=NO)C1(Cl)CO1 + hydrogen chloride, Cl | chlorination of a saturated carbon | -30.0 | -29.9 | 21.9 |
| NC1C=CCC=C1 + hydrogen bromide, Br → NC1C=CCCC1Br | addition of hydrogen bromide to the C=C bond | -17.6 | -6.4 | 4.7 |
| NC1C=CCC=C1 + chlorine, ClCl → NC1C=CC(Cl)C=C1 + hydrogen chloride, Cl | chlorination of a saturated carbon | -29.7 | -29.3 | 21.5 |
| NC1C=CCC=C1 + water, O → NC1C=CCC(O)C1 | addition of water to the C=C bond | -10.9 | 1.3 | -1.0 |
| NC1C=CCC=C1 + hydrogen chloride, Cl → NC1C=CCCC1Cl | addition of hydrogen chloride to the C=C bond | -15.7 | -4.6 | 3.4 |
| CC=CCO[N+](=O)[O-] + hydrogen bromide, Br → CC(Br)CCO[N+](=O)[O-] | addition of hydrogen bromide to the C=C bond | -18.0 | -6.7 | 4.9 |
| CC=CCO[N+](=O)[O-] + 1,3-butadiene, C=CC=C → CC1CC=CCC1CO[N+](=O)[O-] | Diels-Alder reaction with 1,3-butadiene | -39.4 | -24.2 | 17.7 |
| CC=CCO[N+](=O)[O-] + water, O → CCC(O)CO[N+](=O)[O-] | addition of water to the C=C bond | -10.6 | 0.7 | -0.5 |
| CC=CCO[N+](=O)[O-] + methane, C → C=CCO[N+](=O)[O-] + ethane, CC | exchange of groups with methane | 6.0 | 5.3 | -3.9 |
| CCCC(O)CC#N + chlorine, ClCl → CCC(Cl)C(O)CC#N + hydrogen chloride, Cl | chlorination of a saturated carbon | -30.5 | -29.3 | 21.5 |
| CCCC(O)CC#N + methane, C → ethane, CC + CCC(O)CC#N | exchange of groups with methane | 2.6 | 1.9 | -1.4 |
| CCCC(O)CC#N + water, O → CCCC(O)CC(N)=O | addition of water to the C≡N bond | -18.5 | -7.0 | 5.1 |
| CCCC(O)CC#N → CCC=CCC#N + water, O | loss of water | 11.3 | -0.1 | 0.1 |
| NCn1cccn1 + chlorine, ClCl → NCn1ccc(Cl)n1 + hydrogen chloride, Cl | chlorination of the aromatic ring | -27.8 | -27.4 | 20.1 |
| NCn1cccn1 + chlorine, ClCl → NC(Cl)n1cccn1 + hydrogen chloride, Cl | chlorination of a saturated carbon | -30.5 | -29.7 | 21.8 |
| NCn1cccn1 + nitric acid, O[N+](=O)[O-] → NCn1nccc1[N+](=O)[O-] + water, O | nitration of the aromatic ring with nitric acid | -25.8 | -23.9 | 17.5 |
| C=CC1CC(N)CO1 + 1,3-butadiene, C=CC=C → NC1COC(C2CC=CCC2)C1 | Diels-Alder reaction with 1,3-butadiene | -40.7 | -26.0 | 19.1 |
| C=CC1CC(N)CO1 + bromine, BrBr → NC1COC(C(Br)CBr)C1 | addition of bromine to the C=C bond | -30.2 | -18.8 | 13.8 |
| C=CC1CC(N)CO1 + hydrogen chloride, Cl → NC1COC(CCCl)C1 | addition of hydrogen chloride to the C=C bond | -16.0 | -5.7 | 4.1 |
| C=CC1CC(N)CO1 + chlorine, ClCl → C=CC1CC(N)C(Cl)O1 + hydrogen chloride, Cl | chlorination of a saturated carbon | -36.1 | -35.6 | 26.1 |
| N#Cc1ccc(S)s1 + chlorine, ClCl → N#Cc1cc(Cl)c(S)s1 + hydrogen chloride, Cl | chlorination of the aromatic ring | -26.5 | -26.4 | 19.3 |
| N#Cc1ccc(S)s1 + chlorine, ClCl → N#Cc1sc(S)cc1Cl + hydrogen chloride, Cl | chlorination of the aromatic ring | -26.1 | -25.8 | 18.9 |
| N#Cc1ccc(S)s1 + methane, C → hydrogen cyanide, C#N + Cc1ccc(S)s1 | exchange of groups with methane | 6.5 | 5.8 | -4.3 |
| N#Cc1ccc(S)s1 + nitric acid, O[N+](=O)[O-] → N#Cc1sc(S)cc1[N+](=O)[O-] + water, O | nitration of the aromatic ring with nitric acid | -22.8 | -21.6 | 15.8 |
| OCc1ccc(F)s1 + nitric acid, O[N+](=O)[O-] → O=[N+]([O-])c1cc(F)sc1CO + water, O | nitration of the aromatic ring with nitric acid | -28.9 | -26.8 | 19.6 |
| OCc1ccc(F)s1 + nitric acid, O[N+](=O)[O-] → O=[N+]([O-])c1cc(CO)sc1F + water, O | nitration of the aromatic ring with nitric acid | -24.4 | -23.0 | 16.9 |
| OCc1ccc(F)s1 + chlorine, ClCl → OC(Cl)c1ccc(F)s1 + hydrogen chloride, Cl | chlorination of a saturated carbon | -30.9 | -30.1 | 22.1 |
| OCc1ccc(F)s1 + methane, C → methanol, CO + Cc1ccc(F)s1 | exchange of groups with methane | 4.8 | 2.8 | -2.0 |
| CC(C)C1CCCC1O → CC(C)C1=CCCC1 + water, O | loss of water | 7.0 | -4.2 | 3.1 |
| CC(C)C1CCCC1O + methane, C → ethane, CC + CCC1CCCC1O | exchange of groups with methane | 4.3 | 3.0 | -2.2 |
| CC(C)C1CCCC1O + chlorine, ClCl → CC(C)C1CCC(Cl)C1O + hydrogen chloride, Cl | chlorination of a saturated carbon | -32.7 | -31.7 | 23.2 |
| CC(C)C1CCCC1O → CC(C)C1C=CCC1 + water, O | loss of water | 8.7 | -2.3 | 1.7 |